Binding of pairs of molecules, calculated (isolated molecules, best geometry found, against the relaxed molecules far apart, machine-learned potential, ±0.1 kcal/mol):

pair	interaction energy (kcal/mol)	closest contact
C=CC#CC with acetylene, C#C	-2.7	C···H 2.61 Å
CS/C=C/CO with hydrogen sulfide, S	-4.1	H···S 2.56 Å
C[C@@H](Br)C(F)F with methanol, CO	-4.8	H···O 2.46 Å
CSC[C@@H]1CO1 with aniline, Nc1ccccc1	-5.1	O···H 2.17 Å
O[C@@H](S)C(F)F with fluoromethane, CF	-5.2	H···F 1.87 Å
C#CCC#[N+][O-] with methanol, CO	-5.4	O···H 2.05 Å
chlorobenzene, Clc1ccccc1 with indole, c1ccc2[nH]ccc2c1	-5.6	C···H 2.81 Å
F[C@@H](Cl)Br with formamide, NC=O	-6.7	H···O 2.13 Å
C#C[SiH2]C with uracil, O=c1cc[nH]c(=O)[nH]1	-6.7	C···H 2.29 Å
urea, NC(N)=O with methyl formate, COC=O	-7.5	H···O 2.00 Å
C=C/C=N/N with acetic acid, CC(=O)O	-10.1	N···H 1.81 Å
methylammonium, C[NH3+] with sulfur dioxide, O=S=O	-12.8	H···O 1.83 Å

15
C=CC#CC and C#C, interaction energy -2.7 kcal/mol
C 3.0315 -0.3886 0.6379
C 2.1288 -0.9886 -0.1466
C 0.7316 -1.0255 0.1403
C -0.4562 -1.0748 0.3626
C -1.8892 -1.1145 0.6305
H 4.0782 -0.3934 0.3743
H 2.7376 0.1094 1.5501
H 2.4489 -1.4826 -1.0550
H -2.4004 -0.3246 0.0814
H -2.3092 -2.0713 0.3265
H -2.0858 -0.9744 1.6915
C -1.0859 2.0226 -1.0125
C -1.9193 2.8467 -1.2868
H -0.3608 1.2830 -0.7634
H -2.6500 3.5769 -1.5308

17
CS/C=C/CO and S, interaction energy -4.1 kcal/mol
C -2.8740 -1.1215 -0.8036
S -1.9455 0.4126 -0.9840
C -0.3630 -0.1475 -0.4867
C 0.7736 0.3361 -0.9895
C 2.1326 -0.0189 -0.4600
O 2.1101 -0.8717 0.6620
H -2.5284 -1.8684 -1.5130
H -3.9163 -0.8873 -1.0041
H -2.7855 -1.5008 0.2119
H -0.3396 -0.8700 0.3212
H 0.7443 1.0392 -1.8154
H 2.6988 -0.5407 -1.2327
H 2.6808 0.9045 -0.2398
H 1.7757 -0.3603 1.4071
S 0.6120 1.4494 2.7932
H -0.1779 1.5869 1.7212
H 1.4022 2.4583 2.4122

17
C[C@@H](Br)C(F)F and CO, interaction energy -4.8 kcal/mol
C 1.6570 -1.8341 -0.7969
C 0.6530 -0.9197 -0.1349
Br -0.7058 -1.9523 0.8079
C 1.2746 0.0323 0.8624
F 2.0886 0.8852 0.1764
F 2.0603 -0.6308 1.7458
H 2.4004 -1.2306 -1.3172
H 1.1600 -2.4781 -1.5174
H 2.1612 -2.4527 -0.0591
H 0.0969 -0.3178 -0.8456
H 0.5425 0.6199 1.4069
C -2.5494 1.5457 0.0230
O -1.1429 1.6875 -0.1387
H -2.7201 0.5315 0.3708
H -2.9400 2.2438 0.7638
H -3.0779 1.6884 -0.9204
H -0.9584 2.5819 -0.4269